## Computed conformers (gas phase, atoms numbered as in the SMILES, hydrogens last, from a machine-learned potential, ±0.4 kJ/mol)

### COC(=O)[C@H]1C[C@@H](SC)OC1=O

conformer: shape | relative energy (kJ/mol)
- 1: C1-O2-C3-O4 -4°; O2-C3-C5-C6 153°; C6-C7-S8-C9 -174° | 0.00
- 2: C1-O2-C3-O4 -3°; O2-C3-C5-C6 150°; C6-C7-S8-C9 59° | 1.34
- 3: C1-O2-C3-O4 -2°; O2-C3-C5-C6 -138°; C6-C7-S8-C9 173° | 2.06
- 4: C1-O2-C3-O4 3°; O2-C3-C5-C6 -55°; C6-C7-S8-C9 -174° | 3.24

### CS(=O)(=O)/C=N/C(=O)CCC#N

- 1: C1-S2-C5-N6 -5°; C5-N6-C7-O8 -52°; N6-C7-C9-C10 180°; C7-C9-C10-C11 -180° | 0.00
- 2: C1-S2-C5-N6 7°; C5-N6-C7-O8 54°; N6-C7-C9-C10 170°; C7-C9-C10-C11 -69° | 1.44
- 3: C1-S2-C5-N6 2°; C5-N6-C7-O8 -2°; N6-C7-C9-C10 180°; C7-C9-C10-C11 -180° | 3.97

### CS(=O)(=O)/C=N\C(=O)CCC#N

- 1: C1-S2-C5-N6 85°; C5-N6-C7-O8 -80°; N6-C7-C9-C10 -163°; C7-C9-C10-C11 -178° | 0.00
- 2: C1-S2-C5-N6 84°; C5-N6-C7-O8 -77°; N6-C7-C9-C10 179°; C7-C9-C10-C11 -72° | 3.73
- 3: C1-S2-C5-N6 -83°; C5-N6-C7-O8 78°; N6-C7-C9-C10 -168°; C7-C9-C10-C11 71° | 3.74
- 4: C1-S2-C5-N6 -81°; C5-N6-C7-O8 81°; N6-C7-C9-C10 -177°; C7-C9-C10-C11 -66° | 6.57

### CCC[C@H](N)C[N+](=O)[O-]

- 1: C1-C2-C3-C4 -175°; C2-C3-C4-N5 -61°; C3-C4-N5-H18 70°; C3-C4-C6-N7 -166°; C4-C6-N7-O8 -79°; hydrogen bond N5-H···O8 2.28 Å | 0.00
- 2: C1-C2-C3-C4 174°; C2-C3-C4-N5 -172°; C3-C4-N5-H18 177°; C3-C4-C6-N7 55°; C4-C6-N7-O8 75° | 1.59
- 3: C1-C2-C3-C4 -179°; C2-C3-C4-N5 -63°; C3-C4-N5-H18 -65°; C3-C4-C6-N7 50°; C4-C6-N7-O8 -114°; hydrogen bond N5-H···O9 2.29 Å | 1.79
- 4: C1-C2-C3-C4 178°; C2-C3-C4-N5 -66°; C3-C4-N5-H18 171°; C3-C4-C6-N7 55°; C4-C6-N7-O8 -103° | 2.05
- 5: C1-C2-C3-C4 59°; C2-C3-C4-N5 -175°; C3-C4-N5-H18 176°; C3-C4-C6-N7 55°; C4-C6-N7-O8 -104° | 3.71